**Calculated geometry (gas phase, Å, at the energy minimum)**

31
C10H15N5S
C -0.053 -1.049 -2.276
N 0.290 -1.006 -3.506
H -0.471 -2.122 2.766
H 0.735 1.072 1.227
C 0.580 -0.383 -1.102
H 0.133 1.767 -1.081
H -2.295 1.254 1.262
C -1.297 1.529 1.641
N 2.518 1.613 -4.299
C -0.397 -0.733 1.101
H 1.582 -0.052 -1.371
H -2.333 -0.560 3.027
C -0.295 -1.061 2.578
H -1.236 -0.378 4.402
H -1.178 2.606 1.521
C -0.250 0.765 0.858
C -1.328 -0.224 3.328
H -1.747 1.749 3.620
N 3.290 0.783 -4.886
H 0.411 -2.365 -0.128
H -0.933 -1.655 -2.062
N -1.121 1.195 3.052
H 0.704 -0.813 2.942
H -1.297 0.743 -1.019
C 1.345 -0.202 -3.892
S 2.671 -0.782 -4.792
H 1.617 -1.299 0.579
H -1.404 -1.012 0.759
N 1.406 1.100 -3.722
C -0.269 0.847 -0.661
C 0.621 -1.326 0.134

Structure: C(=N/c1nnns1)/[C@@H]1C[C@H]2CCNC[C@@H]2C1

31
C10H15N5S
N 0.907 3.218 -5.825
C 0.838 1.145 -1.737
C -0.551 0.117 1.228
H -1.537 -2.389 0.565
H 2.267 0.571 -0.321
C 1.188 0.504 -0.446
C 1.269 2.058 -3.763
H 1.540 -1.655 -0.713
H -0.082 -1.131 -1.156
N -1.867 -0.984 3.008
N 0.263 1.574 -4.456
C 0.729 -0.982 -0.437
N 1.731 1.558 -2.555
C -1.047 0.177 2.663
H -1.427 0.128 0.565
H -2.746 -0.930 2.508
H -0.187 0.195 3.339
H -0.371 -2.361 3.390
C 0.443 1.170 0.751
C 0.194 -1.188 0.973
S 2.018 3.355 -4.570
H -0.225 1.239 -1.977
H 1.047 -1.216 1.665
H -1.629 1.079 2.854
C -1.215 -2.254 2.702
H -1.916 -3.056 2.931
C -0.695 -2.380 1.265
N 0.090 2.258 -5.608
H -0.158 -3.323 1.143
H 1.160 1.393 1.543
H -0.031 2.112 0.471

Structure: C(=N\c1nnns1)/[C@@H]1C[C@@H]2CCNC[C@H]2C1

23
C7H10N4S2
C 1.022 1.831 -0.515
S -2.789 -2.014 2.609
C 2.428 1.349 -0.836
C 1.468 -1.167 -0.490
C -0.978 -1.447 -0.607
H 1.571 -2.123 0.024
H -0.847 -1.930 -1.575
H 2.540 1.169 -1.907
S 2.858 -0.160 0.059
N -2.885 0.434 2.653
H 0.949 2.044 0.553
N -2.471 0.155 1.394
N -2.056 -1.752 0.008
H -1.036 1.218 -0.675
C -0.049 0.820 -0.906
H 0.046 -0.341 0.898
H 0.836 2.766 -1.047
H -0.008 0.643 -1.986
H 3.174 2.086 -0.541
C 0.117 -0.522 -0.176
C -2.360 -1.141 1.210
H 1.554 -1.352 -1.564
N -3.084 -0.567 3.419

Structure: C(=N/c1nnns1)/[C@@H]1CCCSC1

23
C7H10N4S2
C -0.039 -1.290 -0.022
H -1.871 -0.333 1.650
C -1.271 0.448 1.183
C -1.172 2.988 0.229
H -0.006 3.104 -1.562
C -0.761 0.007 -0.195
N 1.502 -3.389 1.049
C 1.776 -2.646 0.002
N 1.205 -1.414 -0.285
H 0.478 0.707 -1.801
H -0.614 -2.133 0.369
H -1.715 3.915 0.051
H -0.339 3.211 0.899
N 2.259 -4.509 1.063
H 0.968 1.267 -0.222
N 3.086 -4.645 0.096
C 0.095 1.082 -0.852
S 3.003 -3.334 -0.954
C -0.666 2.385 -1.072
H -1.643 -0.194 -0.813
H -1.514 2.215 -1.739
H -0.424 0.658 1.840
S -2.334 1.901 1.084

Structure: C(=N\c1nnns1)/[C@@H]1CCCSC1